Bond dissociation enthalpy by substituent (computed, isolated molecules, 298.15 K, ±0.02 eV)

| substituent | molecule | product | bond dissociation enthalpy (eV) |
| --- | --- | --- | --- |
| H | Brc1ccccc1 | Brc1c[c]ccc1 + [H] | 4.891 |
| acetyl | CC(=O)c1ccc(Br)cc1 | CC(=O)c1[c]cc(Br)cc1 + [H] | 4.854 |
| benzyl | Brc1ccc(Cc2ccccc2)cc1 | Brc1c[c]c(Cc2ccccc2)cc1 + [H] | 4.884 |
| methylperoxy | COOc1ccc(Br)cc1 | COOc1[c]cc(Br)cc1 + [H] | 4.962 |
| mercapto | Sc1ccc(Br)cc1 | Sc1[c]cc(Br)cc1 + [H] | 4.896 |
| methylsulfonyl | CS(=O)(=O)c1ccc(Br)cc1 | CS(=O)(=O)c1[c]cc(Br)cc1 + [H] | 4.969 |
| fluoro | Fc1ccc(Br)cc1 | Fc1[c]cc(Br)cc1 + [H] | 5.004 |
| methoxy | COc1ccc(Br)cc1 | COc1[c]cc(Br)cc1 + [H] | 4.889 |
| dimethoxyphosphoryl | COP(=O)(OC)c1ccc(Br)cc1 | COP(=O)(OC)c1[c]cc(Br)cc1 + [H] | 4.915 |
| hydroxymethyl | OCc1ccc(Br)cc1 | OCc1[c]cc(Br)cc1 + [H] | 4.890 |
| chloro | Clc1ccc(Br)cc1 | Clc1[c]cc(Br)cc1 + [H] | 4.970 |
| ethynyl | C#Cc1ccc(Br)cc1 | C#Cc1[c]cc(Br)cc1 + [H] | 4.948 |

| substituent | molecule | product | bond dissociation enthalpy (eV) |
| --- | --- | --- | --- |
| fluoro | CCc1cccc(NCF)c1 | CCc1cccc([NH])c1 + [CH2]F | 3.493 |
| formyl | CCc1cccc(NCC=O)c1 | CCc1cccc([NH])c1 + [CH2]C=O | 2.882 |
| amino | CCc1cccc(NCN)c1 | CCc1cccc([NH])c1 + [CH2]N | 2.994 |
| cyano | CCc1cccc(NCC#N)c1 | CCc1cccc([NH])c1 + [CH2]C#N | 2.752 |
| hydroxymethyl | CCc1cccc(NCCO)c1 | CCc1cccc([NH])c1 + [CH2]CO | 3.217 |
| bromo | CCc1cccc(NCBr)c1 | CCc1cccc([NH])c1 + [CH2]Br | 3.322 |
| cyclopropyl | CCc1cccc(NCC2CC2)c1 | CCc1cccc([NH])c1 + [CH2]C1CC1 | 3.067 |
| tert-butyl | CCc1cccc(NCC(C)(C)C)c1 | CCc1cccc([NH])c1 + [CH2]C(C)(C)C | 3.174 |
| H | CCc1cccc(NC)c1 | CCc1cccc([NH])c1 + [CH3] | 3.112 |
| carboxy | CCc1cccc(NCC(=O)O)c1 | CCc1cccc([NH])c1 + [CH2]C(=O)O | 2.993 |
| methylthio | CCc1cccc(NCSC)c1 | CCc1cccc([NH])c1 + [CH2]SC | 2.838 |
| ethynyl | C#CCNc1cccc(CC)c1 | C#C[CH2] + CCc1cccc([NH])c1 | 2.601 |

| substituent | molecule | product | bond dissociation enthalpy (eV) |
| --- | --- | --- | --- |
| acetyl | CC(=O)C1CC(=O)N(Cc2ccccc2)C1 | CC(=O)C1[CH]C(=O)N(Cc2ccccc2)C1 + [H] | 4.108 |
| formyl | O=CC1CC(=O)N(Cc2ccccc2)C1 | O=CC1[CH]C(=O)N(Cc2ccccc2)C1 + [H] | 4.143 |
| vinyl | C=CC1CC(=O)N(Cc2ccccc2)C1 | C=CC1[CH]C(=O)N(Cc2ccccc2)C1 + [H] | 4.147 |
| acetamido | CC(=O)NC1CC(=O)N(Cc2ccccc2)C1 | CC(=O)NC1[CH]C(=O)N(Cc2ccccc2)C1 + [H] | 4.183 |
| fluoro | O=C1CC(F)CN1Cc1ccccc1 | O=C1[CH]C(F)CN1Cc1ccccc1 + [H] | 4.249 |
| aminomethyl | NCC1CC(=O)N(Cc2ccccc2)C1 | NCC1[CH]C(=O)N(Cc2ccccc2)C1 + [H] | 4.142 |
| methyl | CC1CC(=O)N(Cc2ccccc2)C1 | CC1[CH]C(=O)N(Cc2ccccc2)C1 + [H] | 4.137 |
| nitro | O=C1CC([N+](=O)[O-])CN1Cc1ccccc1 | O=C1[CH]C([N+](=O)[O-])CN1Cc1ccccc1 + [H] | 4.213 |
| methylthio | CSC1CC(=O)N(Cc2ccccc2)C1 | CSC1[CH]C(=O)N(Cc2ccccc2)C1 + [H] | 4.068 |
| chloro | O=C1CC(Cl)CN1Cc1ccccc1 | O=C1[CH]C(Cl)CN1Cc1ccccc1 + [H] | 4.149 |
| hydroxy | O=C1CC(O)CN1Cc1ccccc1 | O=C1[CH]C(O)CN1Cc1ccccc1 + [H] | 4.196 |
| H | O=C1CCCN1Cc1ccccc1 | O=C1[CH]CCN1Cc1ccccc1 + [H] | 4.119 |